## Calculated conformers (gas phase, atoms numbered as in the SMILES, hydrogens last, machine-learned potential, ±0.4 kJ/mol)

### CO[C@H](Oc1cnc[nH]1)[C@@]12CCCC[C@@H]1c1cccnc1O2

conformer	shape	relative energy (kJ/mol)
1	C1-O2-C3-O4 -66°; O2-C3-O4-C5 125°; C3-O4-C5-C6 -94°; O2-C3-C10-C11 -65°; hydrogen bond N9-H···N20 2.20 Å	0.00
2	C1-O2-C3-O4 -67°; O2-C3-O4-C5 127°; C3-O4-C5-C6 -93°; O2-C3-C10-C11 -66°; hydrogen bond N9-H···N20 2.25 Å	6.02
3	C1-O2-C3-O4 -65°; O2-C3-O4-C5 -56°; C3-O4-C5-C6 51°; O2-C3-C10-C11 -74°	14.40

### CO[C@H](Oc1nncs1)C(N)=O

conformer	shape	relative energy (kJ/mol)
1	C1-O2-C3-O4 -73°; O2-C3-O4-C5 111°; C3-O4-C5-N6 -18°; O2-C3-C10-N11 -1°; C3-C10-N11-H18 180°	0.00
2	C1-O2-C3-O4 -67°; O2-C3-O4-C5 -71°; C3-O4-C5-N6 5°; O2-C3-C10-N11 -13°; C3-C10-N11-H18 171°	1.43
3	C1-O2-C3-O4 -128°; O2-C3-O4-C5 76°; C3-O4-C5-N6 1°; O2-C3-C10-N11 8°; C3-C10-N11-H18 177°	3.46
4	C1-O2-C3-O4 -72°; O2-C3-O4-C5 147°; C3-O4-C5-N6 14°; O2-C3-C10-N11 -163°; C3-C10-N11-H18 -173°; hydrogen bond N11-H···N6 2.13 Å	5.42
5	C1-O2-C3-O4 -63°; O2-C3-O4-C5 -54°; C3-O4-C5-N6 -1°; O2-C3-C10-N11 29°; C3-C10-N11-H18 173°; hydrogen bond N11-H···N6 2.27 Å	5.92

### CO/C(S)=C(/Cl)c1ccc2[nH]nnc2c1[C@H](F)[C@H](O)S(N)(=O)=O

conformer	shape	relative energy (kJ/mol)
1	C1-O2-C3-S4 83°; O2-C3-S4-H27 -171°; C3-C5-C7-C8 -79°; C14-C15-C16-F17 38°; C15-C16-C18-O19 -173°; hydrogen bond O19-H···O23 2.18 Å; hydrogen bond N21-H···N13 2.01 Å	0.00
2	C1-O2-C3-S4 41°; O2-C3-S4-H27 -176°; C3-C5-C7-C8 -104°; C14-C15-C16-F17 32°; C15-C16-C18-O19 -174°; hydrogen bond O19-H···O23 2.19 Å; hydrogen bond N21-H···N13 2.02 Å	1.09
3	C1-O2-C3-S4 -88°; O2-C3-S4-H27 174°; C3-C5-C7-C8 -119°; C14-C15-C16-F17 63°; C15-C16-C18-O19 77°; hydrogen bond O19-H···N13 1.82 Å	4.64
4	C1-O2-C3-S4 -74°; O2-C3-S4-H27 169°; C3-C5-C7-C8 -84°; C14-C15-C16-F17 -142°; C15-C16-C18-O19 59°; hydrogen bond N21-H···N13 2.05 Å	8.07
5	C1-O2-C3-S4 -91°; O2-C3-S4-H27 -11°; C3-C5-C7-C8 -121°; C14-C15-C16-F17 64°; C15-C16-C18-O19 77°; hydrogen bond O19-H···N13 1.82 Å	9.62

### CO/C(S)=C(/Cl)c1ccc2[nH]nnc2c1[C@H](F)[C@@H](O)S(N)(=O)=O

conformer	shape	relative energy (kJ/mol)
1	C1-O2-C3-S4 33°; O2-C3-S4-H27 -176°; C3-C5-C7-C8 -88°; C14-C15-C16-F17 -136°; C15-C16-C18-O19 -177°; hydrogen bond N21-H···N13 2.06 Å	0.00
2	C1-O2-C3-S4 -49°; O2-C3-S4-H27 175°; C3-C5-C7-C8 65°; C14-C15-C16-F17 65°; C15-C16-C18-O19 173°	4.65
3	C1-O2-C3-S4 -80°; O2-C3-S4-H27 165°; C3-C5-C7-C8 64°; C14-C15-C16-F17 34°; C15-C16-C18-O19 -76°; hydrogen bond N21-H···N13 1.98 Å	5.92
4	C1-O2-C3-S4 69°; O2-C3-S4-H27 42°; C3-C5-C7-C8 111°; C14-C15-C16-F17 44°; C15-C16-C18-O19 72°	9.97
5	C1-O2-C3-S4 -80°; O2-C3-S4-H27 -26°; C3-C5-C7-C8 -108°; C14-C15-C16-F17 -171°; C15-C16-C18-O19 49°	11.71

### CO/C(S)=C(\Cl)c1ccc2[nH]nnc2c1[C@H](F)[C@H](O)S(N)(=O)=O

conformer	shape	relative energy (kJ/mol)
1	C1-O2-C3-S4 -93°; O2-C3-S4-H27 -175°; C3-C5-C7-C8 88°; C14-C15-C16-F17 30°; C15-C16-C18-O19 175°; hydrogen bond N21-H···N13 2.06 Å	0.00
2	C1-O2-C3-S4 -86°; O2-C3-S4-H27 162°; C3-C5-C7-C8 -102°; C14-C15-C16-F17 71°; C15-C16-C18-O19 73°; hydrogen bond O19-H···N13 1.79 Å	4.31
3	C1-O2-C3-S4 -13°; O2-C3-S4-H27 -125°; C3-C5-C7-C8 82°; C14-C15-C16-F17 63°; C15-C16-C18-O19 -61°; hydrogen bond O19-H···O23 2.28 Å	4.73
4	C1-O2-C3-S4 73°; O2-C3-S4-H27 44°; C3-C5-C7-C8 80°; C14-C15-C16-F17 59°; C15-C16-C18-O19 -59°	6.57
5	C1-O2-C3-S4 55°; O2-C3-S4-H27 53°; C3-C5-C7-C8 -111°; C14-C15-C16-F17 68°; C15-C16-C18-O19 75°; hydrogen bond O19-H···N13 1.80 Å	8.82

### CO/C(S)=C(\Cl)c1ccc2[nH]nnc2c1[C@H](F)[C@@H](O)S(N)(=O)=O

conformer	shape	relative energy (kJ/mol)
1	C1-O2-C3-S4 -93°; O2-C3-S4-H27 173°; C3-C5-C7-C8 -88°; C14-C15-C16-F17 -138°; C15-C16-C18-O19 -176°; hydrogen bond N21-H···N13 2.03 Å	0.00
2	C1-O2-C3-S4 -71°; O2-C3-S4-H27 134°; C3-C5-C7-C8 -70°; C14-C15-C16-F17 176°; C15-C16-C18-O19 -85°; hydrogen bond O19-H···N13 1.80 Å	13.18
3	C1-O2-C3-S4 -86°; O2-C3-S4-H27 170°; C3-C5-C7-C8 -93°; C14-C15-C16-F17 43°; C15-C16-C18-O19 56°; hydrogen bond O19-H···N13 2.28 Å	14.13
4	C1-O2-C3-S4 86°; O2-C3-S4-H27 21°; C3-C5-C7-C8 88°; C14-C15-C16-F17 43°; C15-C16-C18-O19 66°; hydrogen bond O19-H···N13 2.27 Å	14.35
5	C1-O2-C3-S4 -84°; O2-C3-S4-H27 -26°; C3-C5-C7-C8 -85°; C14-C15-C16-F17 -138°; C15-C16-C18-O19 174°; hydrogen bond N21-H···N13 2.19 Å	21.58